## Vibrations, calculated (isolated molecules, harmonic)

### CC(=O)[C@@]1(NN)[C@@H](Cl)C[C@H]1N, C6H12ClN3O

Frequencies (harmonic, cm-1): 70, 114, 141, 154, 172, 180, 210, 253, 270, 321, 350, 364, 392, 422, 450, 475, 540, 607, 644, 671, 801, 856, 880, 910, 923, 965, 980, 1036, 1046, 1097, 1107, 1127, 1147, 1176, 1206, 1225, 1251, 1270, 1294, 1315, 1328, 1361, 1391, 1422, 1482, 1488, 1500, 1509, 1643, 1655, 1746, 3034, 3055, 3092, 3129, 3140, 3156, 3163, 3459, 3471, 3486, 3573, 3583
Zero-point energy: 120.5 kcal/mol
Entropy at 298.15 K (vibrations below 60 cm^-1 counted as 60): 440.4 J/(mol K)
Rotational constants (GHz): 1.192, 0.816, 0.752

### CC(=O)[C@]1(NN)[C@H](C(C)(C)C)CN[C@H]1N, C10H22N4O

Frequencies (harmonic, cm-1): 61, 96, 112, 132, 139, 154, 170, 197, 211, 222, 236, 256, 264, 304, 312, 317, 329, 353, 369, 382, 392, 408, 418, 480, 502, 523, 563, 611, 678, 684, 718, 804, 822, 844, 893, 919, 948, 951, 954, 964, 974, 993, 1019, 1021, 1032, 1046, 1073, 1076, 1093, 1118, 1144, 1162, 1202, 1217, 1231, 1238, 1258, 1265, 1294, 1303, 1325, 1347, 1375, 1389, 1400, 1404, 1406, 1412, 1433, 1451, 1457, 1476, 1489, 1493, 1497, 1508, 1515, 1520, 1532, 1538, 1636, 1659, 1734, 3021, 3026, 3031, 3037, 3043, 3052, 3062, 3077, 3093, 3101, 3104, 3108, 3112, 3134, 3140, 3167, 3469, 3500, 3517, 3542, 3582, 3594
Zero-point energy: 208.7 kcal/mol
Entropy at 298.15 K (vibrations below 60 cm^-1 counted as 60): 523.2 J/(mol K)
Rotational constants (GHz): 0.762, 0.569, 0.502